Computed enthalpies of isomers of C8H9F3N2 (gas phase, 298.15 K, ±0.6 kcal/mol)

isomer	ΔH relative to the lowest isomer listed (kcal/mol)
CC(C)c1nccc(C(F)(F)F)n1	0.0
CC(C)c1ccnc(C(F)(F)F)n1	1.1
CC(C)c1ccc(C(F)(F)F)nn1	23.5